# Geometry and vibrations (computed, gas phase, Å, at the energy minimum)

## Cc1ccc([C@@H](Cl)CC[N+](=O)[O-])cc1, C10H12ClNO2

Harmonic vibrations (cm^-1): 22, 25, 29, 34, 70, 92, 161, 183, 210, 280, 331, 350, 363, 412, 426, 506, 527, 580, 593, 634, 651, 707, 732, 783, 827, 852, 854, 882, 909, 964, 986, 990, 1010, 1041, 1066, 1067, 1119, 1134, 1204, 1211, 1233, 1241, 1260, 1284, 1326, 1335, 1360, 1375, 1403, 1415, 1419, 1448, 1462, 1478, 1495, 1504, 1555, 1613, 1626, 1666, 3041, 3060, 3097, 3107, 3110, 3121, 3130, 3165, 3169, 3171, 3186, 3189
Zero-point energy: 129.9 kcal/mol
Entropy at 298.15 K (vibrations below 60 cm^-1 counted as 60): 500.1 J/(mol K)
Rotational constants (GHz): 1.309, 0.289, 0.258

26
Cc1ccc([C@@H](Cl)CC[N+](=O)[O-])cc1
C 0.793 -2.979 -3.175
C 0.696 -1.974 -2.063
C 0.425 -2.364 -0.756
C 0.349 -1.426 0.270
C 0.539 -0.075 0.007
C 0.363 0.919 1.118
Cl 1.748 2.075 1.182
C -0.936 1.701 0.972
C -1.228 2.652 2.108
N -1.462 1.944 3.412
O -1.758 0.758 3.385
O -1.365 2.621 4.421
C 0.812 0.326 -1.301
C 0.889 -0.613 -2.319
H 0.526 -3.975 -2.827
H 0.127 -2.716 -3.997
H 1.806 -3.021 -3.574
H 0.276 -3.413 -0.532
H 0.136 -1.750 1.281
H 0.383 0.400 2.073
H -1.748 0.981 0.873
H -0.895 2.284 0.051
H -0.420 3.349 2.301
H -2.145 3.212 1.934
H 0.984 1.372 -1.518
H 1.106 -0.288 -3.328

## Cc1ccc(CC[C@@H](Cl)OC(F)(F)F)cc1, C11H12ClF3O

Harmonic vibrations (cm^-1): 17, 23, 26, 35, 50, 76, 113, 154, 173, 243, 290, 298, 310, 384, 404, 414, 418, 460, 470, 498, 561, 625, 646, 652, 674, 703, 720, 748, 820, 828, 854, 867, 903, 964, 985, 986, 1004, 1035, 1042, 1065, 1092, 1125, 1134, 1178, 1203, 1209, 1229, 1235, 1247, 1280, 1308, 1322, 1327, 1342, 1364, 1377, 1418, 1427, 1446, 1482, 1496, 1497, 1502, 1556, 1623, 1667, 3040, 3048, 3057, 3100, 3107, 3111, 3126, 3129, 3161, 3170, 3180, 3186
Zero-point energy: 134.4 kcal/mol
Entropy at 298.15 K (vibrations below 60 cm^-1 counted as 60): 532.7 J/(mol K)
Rotational constants (GHz): 0.710, 0.261, 0.232

28
Cc1ccc(CC[C@@H](Cl)OC(F)(F)F)cc1
C -0.329 -4.140 -0.444
C -0.626 -2.668 -0.414
C -1.190 -2.076 0.717
C -1.496 -0.722 0.737
C -1.248 0.086 -0.374
C -1.538 1.563 -0.326
C -0.528 2.330 0.527
C 0.898 2.154 0.066
Cl 1.119 2.794 -1.590
O 1.726 2.871 0.963
C 2.930 2.322 1.224
F 2.814 1.135 1.827
F 3.578 3.138 2.030
F 3.659 2.128 0.129
C -0.682 -0.503 -1.502
C -0.376 -1.860 -1.521
H 0.461 -4.366 -1.158
H -1.213 -4.707 -0.738
H -0.018 -4.498 0.536
H -1.393 -2.683 1.590
H -1.937 -0.286 1.625
H -2.530 1.730 0.096
H -1.545 1.971 -1.336
H -0.563 1.971 1.558
H -0.756 3.396 0.535
H 1.190 1.108 0.024
H -0.473 0.108 -2.372
H 0.064 -2.296 -2.408

## Cc1ccc(CC[C@@H](O)Cl)cc1, C10H13ClO

Harmonic vibrations (cm^-1): 20, 32, 45, 58, 136, 151, 245, 300, 331, 346, 380, 394, 414, 420, 466, 499, 578, 640, 652, 716, 740, 817, 828, 854, 866, 963, 978, 985, 1000, 1028, 1041, 1065, 1085, 1119, 1134, 1179, 1203, 1216, 1232, 1246, 1305, 1322, 1325, 1344, 1369, 1375, 1418, 1444, 1456, 1481, 1496, 1497, 1503, 1556, 1623, 1666, 3039, 3046, 3053, 3088, 3101, 3106, 3110, 3127, 3160, 3167, 3178, 3184, 3831
Zero-point energy: 131.2 kcal/mol
Entropy at 298.15 K (vibrations below 60 cm^-1 counted as 60): 464.9 J/(mol K)
Rotational constants (GHz): 1.569, 0.402, 0.380

25
Cc1ccc(CC[C@@H](O)Cl)cc1
C 2.394 -1.782 -2.543
C 1.669 -0.901 -1.565
C 0.690 -0.007 -1.991
C 0.038 0.828 -1.088
C 0.347 0.792 0.270
C -0.383 1.663 1.258
C -1.397 0.884 2.095
C -2.454 0.183 1.280
O -3.261 -0.539 2.142
Cl -3.448 1.400 0.359
C 1.326 -0.106 0.698
C 1.975 -0.938 -0.204
H 2.676 -2.728 -2.084
H 1.774 -1.995 -3.412
H 3.307 -1.302 -2.897
H 0.432 0.039 -3.041
H -0.724 1.511 -1.440
H 0.333 2.127 1.938
H -0.893 2.468 0.730
H -1.898 1.542 2.806
H -0.889 0.104 2.666
H -2.024 -0.437 0.496
H -3.905 -1.029 1.624
H 1.584 -0.153 1.750
H 2.732 -1.626 0.152

## Cl[C@@H](Br)CCC1CCC1, C7H12BrCl

Harmonic vibrations (cm^-1): 36, 53, 81, 138, 168, 197, 225, 253, 356, 432, 446, 613, 675, 712, 778, 794, 798, 908, 938, 948, 971, 993, 1020, 1063, 1104, 1134, 1143, 1194, 1209, 1215, 1252, 1259, 1264, 1271, 1287, 1295, 1328, 1340, 1379, 1409, 1479, 1483, 1491, 1500, 1518, 3020, 3035, 3044, 3049, 3056, 3069, 3073, 3098, 3112, 3116, 3133, 3142
Zero-point energy: 111.6 kcal/mol
Entropy at 298.15 K (vibrations below 60 cm^-1 counted as 60): 432.4 J/(mol K)
Rotational constants (GHz): 1.988, 0.347, 0.316

21
Cl[C@@H](Br)CCC1CCC1
Cl 3.297 0.219 1.709
C 1.965 1.368 1.928
Br 2.664 3.182 1.978
C 0.925 1.233 0.839
C 0.219 -0.117 0.859
C -0.850 -0.197 -0.208
C -1.540 -1.554 -0.473
C -1.538 -1.209 -1.978
C -0.415 -0.189 -1.693
H 1.559 1.191 2.917
H 1.406 1.401 -0.126
H 0.197 2.033 0.985
H -0.225 -0.286 1.845
H 0.947 -0.916 0.696
H -1.608 0.574 -0.045
H -2.494 -1.748 0.011
H -0.856 -2.376 -0.258
H -2.461 -0.709 -2.268
H -1.331 -2.009 -2.685
H 0.569 -0.648 -1.802
H -0.429 0.756 -2.232